**Conformers of COc1ccc(CSSCc2ccco2)cc1, computed (isolated molecules, atoms numbered as in the SMILES, hydrogens last, machine-learned potential, ±0.004 eV)**

conformer	shape	ΔE (eV)
1	C1-O2-C3-C4 1°; C5-C6-C7-S8 -104°; C6-C7-S8-S9 62°; C7-S8-S9-C10 -88°; S8-S9-C10-C11 -56°	0.000
2	C1-O2-C3-C4 180°; C5-C6-C7-S8 76°; C6-C7-S8-S9 60°; C7-S8-S9-C10 90°; S8-S9-C10-C11 -58°	0.002
3	C1-O2-C3-C4 -1°; C5-C6-C7-S8 78°; C6-C7-S8-S9 59°; C7-S8-S9-C10 90°; S8-S9-C10-C11 -59°	0.010
4	C1-O2-C3-C4 -179°; C5-C6-C7-S8 95°; C6-C7-S8-S9 -178°; C7-S8-S9-C10 90°; S8-S9-C10-C11 -56°	0.010